## Enthalpies of homolysis (computed, gas phase, 298.15 K, ±2 kJ/mol)

### CC(=O)Nc1ccc(C(=O)O)s1

bond	radicals formed	enthalpy of homolysis (kJ/mol)
C-N	acetyl radical, C[C]=O + [NH]c1ccc(C(=O)O)s1	317.5
N-H	CC(=O)[N]c1ccc(C(=O)O)s1 + hydrogen atom, [H]	365.8
C-C	methyl radical, [CH3] + O=[C]Nc1ccc(C(=O)O)s1	378.6
C-H	[CH2]C(=O)Nc1ccc(C(=O)O)s1 + hydrogen atom, [H]	408.7
C-O	CC(=O)Nc1ccc([C]=O)s1 + hydroxyl radical, [OH]	450.4
O-H	CC(=O)Nc1ccc(C([O])=O)s1 + hydrogen atom, [H]	459.6
C-C	CC(=O)Nc1cc[c]s1 + O=[C]O	470.7
C-N	CC([NH])=O + O=C(O)c1cc[c]s1	473.4
C-H	CC(=O)Nc1[c]cc(C(=O)O)s1 + hydrogen atom, [H]	487.3
C-H	CC(=O)Nc1c[c]c(C(=O)O)s1 + hydrogen atom, [H]	488.3

### CC(=O)Nc1ccc(C(C)C)s1

bond	radicals formed	enthalpy of homolysis (kJ/mol)
C-C	C[CH]c1ccc(NC(C)=O)s1 + methyl radical, [CH3]	305.7
C-N	acetyl radical, C[C]=O + CC(C)c1ccc([NH])s1	307.9
C-H	C[C](C)c1ccc(NC(C)=O)s1 + hydrogen atom, [H]	344.2
N-H	CC(=O)[N]c1ccc(C(C)C)s1 + hydrogen atom, [H]	350.3
C-C	methyl radical, [CH3] + CC(C)c1ccc(N[C]=O)s1	374.2
C-H	[CH2]C(=O)Nc1ccc(C(C)C)s1 + hydrogen atom, [H]	410.1
C-H	[CH2]C(C)c1ccc(NC(C)=O)s1 + hydrogen atom, [H]	425.9
C-C	CC(=O)Nc1cc[c]s1 + isopropyl radical, C[CH]C	443.5
C-N	CC([NH])=O + CC(C)c1cc[c]s1	468.0
C-H	CC(=O)Nc1c[c]c(C(C)C)s1 + hydrogen atom, [H]	481.7
C-H	CC(=O)Nc1[c]cc(C(C)C)s1 + hydrogen atom, [H]	484.7

### CC(=O)Nc1ccc(C(F)(F)F)s1

bond	radicals formed	enthalpy of homolysis (kJ/mol)
C-N	acetyl radical, C[C]=O + [NH]c1ccc(C(F)(F)F)s1	321.1
N-H	CC(=O)[N]c1ccc(C(F)(F)F)s1 + hydrogen atom, [H]	367.4
C-C	methyl radical, [CH3] + O=[C]Nc1ccc(C(F)(F)F)s1	379.9
C-H	[CH2]C(=O)Nc1ccc(C(F)(F)F)s1 + hydrogen atom, [H]	409.3
C-N	CC([NH])=O + FC(F)(F)c1cc[c]s1	474.5
C-C	CC(=O)Nc1cc[c]s1 + F[C](F)F	477.4
C-H	CC(=O)Nc1[c]cc(C(F)(F)F)s1 + hydrogen atom, [H]	488.7
C-H	CC(=O)Nc1c[c]c(C(F)(F)F)s1 + hydrogen atom, [H]	488.8
C-F	CC(=O)Nc1ccc([C](F)F)s1 + fluorine atom, [F]	491.6

### CC(=O)Nc1ccc(C)s1

bond	radicals formed	enthalpy of homolysis (kJ/mol)
C-N	acetyl radical, C[C]=O + Cc1ccc([NH])s1	307.8
N-H	CC(=O)[N]c1ccc(C)s1 + hydrogen atom, [H]	350.0
C-H	[CH2]c1ccc(NC(C)=O)s1 + hydrogen atom, [H]	359.7
C-C	methyl radical, [CH3] + Cc1ccc(N[C]=O)s1	374.9
C-H	[CH2]C(=O)Nc1ccc(C)s1 + hydrogen atom, [H]	408.2
C-C	CC(=O)Nc1cc[c]s1 + methyl radical, [CH3]	451.9
C-N	CC([NH])=O + Cc1cc[c]s1	468.7
C-H	CC(=O)Nc1c[c]c(C)s1 + hydrogen atom, [H]	482.0
C-H	CC(=O)Nc1[c]cc(C)s1 + hydrogen atom, [H]	485.0